**Computed conformers (gas phase, atoms numbered as in the SMILES, hydrogens last, ±0.004 eV)**

CC(=O)OCCc1cccc(N(C)C)c1:

conformer: shape | relative energy (eV)
1: C1-C2-O4-C5 180°; C2-O4-C5-C6 82°; O4-C5-C6-C7 180°; C5-C6-C7-C8 -96°; C10-C11-N12-C13 -163° | 0.000
2: C1-C2-O4-C5 -180°; C2-O4-C5-C6 -82°; O4-C5-C6-C7 177°; C5-C6-C7-C8 98°; C10-C11-N12-C13 -19° | 0.003
3: C1-C2-O4-C5 179°; C2-O4-C5-C6 -82°; O4-C5-C6-C7 -178°; C5-C6-C7-C8 -86°; C10-C11-N12-C13 161° | 0.014
4: C1-C2-O4-C5 -179°; C2-O4-C5-C6 175°; O4-C5-C6-C7 -68°; C5-C6-C7-C8 -91°; C10-C11-N12-C13 161° | 0.032
5: C1-C2-O4-C5 179°; C2-O4-C5-C6 -174°; O4-C5-C6-C7 66°; C5-C6-C7-C8 -90°; C10-C11-N12-C13 -19° | 0.038

O=C(/C=C/CCc1ccccc1)CF:

1: O1-C2-C3-C4 -1°; C3-C4-C5-C6 -113°; C4-C5-C6-C7 65°; C5-C6-C7-C8 -96°; O1-C2-C13-F14 179° | 0.000
2: O1-C2-C3-C4 0°; C3-C4-C5-C6 -118°; C4-C5-C6-C7 -180°; C5-C6-C7-C8 89°; O1-C2-C13-F14 -179° | 0.014
3: O1-C2-C3-C4 0°; C3-C4-C5-C6 119°; C4-C5-C6-C7 64°; C5-C6-C7-C8 80°; O1-C2-C13-F14 178° | 0.015
4: O1-C2-C3-C4 2°; C3-C4-C5-C6 3°; C4-C5-C6-C7 66°; C5-C6-C7-C8 -132°; O1-C2-C13-F14 -173° | 0.043
5: O1-C2-C3-C4 168°; C3-C4-C5-C6 -111°; C4-C5-C6-C7 65°; C5-C6-C7-C8 -93°; O1-C2-C13-F14 141° | 0.046